Isomers, calculated (isolated molecules, 298.15 K):

C10H8N2OS (±3 kJ/mol)

isomer: ΔH relative to the lowest isomer listed (kJ/mol)
- O=C(Nc1cscn1)c1ccccc1: 0.0
- Oc1ccccc1Sc1cnccn1: 79.0
- c1cnc2c3c(ncc2c1)SCOC3: 83.1
- N#COCCc1ccc2sncc2c1: 137.7

C12H16O (±1 kJ/mol)

- CC#C[C@H]1CC[C@H](C2CCC2)C1=O: 0.0
- CC#C[C@H]1CC[C@@H](C2CCC2)C1=O: 0.7

C9H15NO2 (±0.9 kJ/mol)

- C=C[C@H](CO)C[C@@H](C=C)C(N)=O: 0.0
- C=C[C@H](CO)C[C@H](C=C)C(N)=O: 4.3

C14H17N7O2S (±1.4 kJ/mol)

- COC(=O)[C@]1(/N=N/c2nccs2)c2ncnnc2CC[C@H]1N(C)C: 0.0
- COC(=O)[C@]1(/N=N/c2nccs2)c2ncnnc2CC[C@@H]1N(C)C: 4.9

C7H11BrN4O (±1 kJ/mol)

- NC[C@]1(N)O[C@@H](Br)Cc2[nH]cnc21: 0.0
- NC[C@]1(N)O[C@H](Br)Cc2[nH]cnc21: 4.3

C12H21N3O (±1.1 kJ/mol)

- C(=N/C1NCCCN1)/[C@H]1CC[C@H]2CO[C@H]2C1: 0.0
- C(=N/C1NCCCN1)/[C@H]1CC[C@@H]2CO[C@@H]2C1: 1.9
- C(=N/C1NCCCN1)/[C@H]1CC[C@@H]2CO[C@H]2C1: 36.1
- C(=N/C1NCCCN1)/[C@H]1CC[C@H]2CO[C@@H]2C1: 44.1

C8H14O3 (±0.9 kJ/mol)

- CC(=O)[C@H]1CCC[C@H](OO)C1: 0.0
- CC(=O)[C@H]1CCC[C@@H](OO)C1: 1.6

C12H15BN2O5S (±1.3 kJ/mol)

- O=C(O)c1nnc(B(O)O[C@H](O)[C@H]2C[C@]34CC[C@H]3C[C@H]24)s1: 0.0
- O=C(O)c1nnc(B(O)O[C@H](O)[C@H]2C[C@@]34CC[C@@H]3C[C@@H]24)s1: 15.5